Conformers, computed (gas phase, atoms numbered as in the SMILES, hydrogens last, ±0.1 kcal/mol):

**O=C(C[C@@H]1CO1)O/N=C\C(F)F**

conformer,shape,energy above the lowest (kcal/mol)
1,O1-C2-C3-C4 -179°; C2-C3-C4-C5 141°; O1-C2-O7-N8 1°; C2-O7-N8-C9 169°; N8-C9-C10-F11 -161°,0.00
2,O1-C2-C3-C4 1°; C2-C3-C4-C5 -93°; O1-C2-O7-N8 1°; C2-O7-N8-C9 -179°; N8-C9-C10-F11 -121°,0.57
3,O1-C2-C3-C4 -13°; C2-C3-C4-C5 -99°; O1-C2-O7-N8 -3°; C2-O7-N8-C9 177°; N8-C9-C10-F11 -107°,0.58

**O=C(C[C@@H]1CO1)O/N=C\Cl**

conformer,shape,energy above the lowest (kcal/mol)
1,O1-C2-C3-C4 1°; C2-C3-C4-C5 -93°; O1-C2-O7-N8 1°; C2-O7-N8-C9 -180°,0.00
2,O1-C2-C3-C4 28°; C2-C3-C4-C5 152°; O1-C2-O7-N8 4°; C2-O7-N8-C9 -174°,0.15
3,O1-C2-C3-C4 -97°; C2-C3-C4-C5 -91°; O1-C2-O7-N8 0°; C2-O7-N8-C9 175°,0.38
4,O1-C2-C3-C4 100°; C2-C3-C4-C5 -88°; O1-C2-O7-N8 -3°; C2-O7-N8-C9 176°,0.50
5,O1-C2-C3-C4 -1°; C2-C3-C4-C5 -95°; O1-C2-O7-N8 -180°; C2-O7-N8-C9 -180°,0.53

**O=C(C[C@@H]1CO1)O/N=C\c1ccc(F)cc1**

conformer,shape,energy above the lowest (kcal/mol)
1,O1-C2-C3-C4 -1°; C2-C3-C4-C5 -96°; O1-C2-O7-N8 179°; C2-O7-N8-C9 178°; N8-C9-C10-C11 -177°,0.00
2,O1-C2-C3-C4 94°; C2-C3-C4-C5 149°; O1-C2-O7-N8 4°; C2-O7-N8-C9 -169°; N8-C9-C10-C11 18°,0.34
3,O1-C2-C3-C4 5°; C2-C3-C4-C5 155°; O1-C2-O7-N8 178°; C2-O7-N8-C9 -180°; N8-C9-C10-C11 -2°,0.45
4,O1-C2-C3-C4 103°; C2-C3-C4-C5 -82°; O1-C2-O7-N8 180°; C2-O7-N8-C9 179°; N8-C9-C10-C11 1°,0.64

**O=C(C[C@@H]1CO1)O/N=C\c1cccs1**

conformer,shape,energy above the lowest (kcal/mol)
1,O1-C2-C3-C4 3°; C2-C3-C4-C5 -94°; O1-C2-O7-N8 2°; C2-O7-N8-C9 -176°; N8-C9-C10-C11 179°,0.00
2,O1-C2-C3-C4 -83°; C2-C3-C4-C5 -92°; O1-C2-O7-N8 2°; C2-O7-N8-C9 -180°; N8-C9-C10-C11 -180°,0.09
3,O1-C2-C3-C4 -1°; C2-C3-C4-C5 -95°; O1-C2-O7-N8 180°; C2-O7-N8-C9 179°; N8-C9-C10-C11 0°,0.63
4,O1-C2-C3-C4 102°; C2-C3-C4-C5 -86°; O1-C2-O7-N8 -179°; C2-O7-N8-C9 -178°; N8-C9-C10-C11 -1°,1.26